Vibrations of C=CCBCOc1ccccc1, C10H13BO (calculated, gas phase, harmonic)

Harmonic vibrations (cm^-1): 36, 40, 73, 93, 128, 188, 233, 242, 272, 412, 420, 429, 471, 516, 609, 621, 625, 691, 706, 766, 806, 819, 833, 888, 900, 901, 923, 944, 977, 993, 996, 1014, 1032, 1045, 1053, 1086, 1107, 1147, 1170, 1191, 1202, 1233, 1253, 1286, 1320, 1328, 1356, 1372, 1445, 1462, 1481, 1492, 1533, 1636, 1653, 1655, 2622, 2970, 3024, 3098, 3146, 3166, 3181, 3183, 3190, 3203, 3211, 3226, 3241
Zero-point energy: 542 kJ/mol
Entropy at 298.15 K (vibrations below 60 cm^-1 counted as 60): 451.0 J/(mol K)
Rotational constants (GHz): 2.554, 0.415, 0.391